Calculated heats of reaction (gas phase, 298.15 K, ±0.6 kcal/mol)

{"reaction": "NCc1cc(N)no1 + ClCl → Nc1cc(C(N)Cl)on1 + Cl", "type": "chlorination of a saturated carbon", "delta_h_kcal_per_mol": -31.5}
{"reaction": "NCc1cc(N)no1 + C → CN + Cc1cc(N)no1", "type": "exchange of groups with methane", "delta_h_kcal_per_mol": 3.3}
{"reaction": "NCc1cc(N)no1 + ClCl → NCc1onc(N)c1Cl + Cl", "type": "chlorination of the aromatic ring", "delta_h_kcal_per_mol": -26.2}
{"reaction": "NCc1cc(N)no1 + O[N+](=O)[O-] → NCc1onc(N)c1[N+](=O)[O-] + O", "type": "nitration of the aromatic ring with nitric acid", "delta_h_kcal_per_mol": -29.4}
{"reaction": "NCc1cc([N+](=O)[O-])on1 + ClCl → NCc1noc([N+](=O)[O-])c1Cl + Cl", "type": "chlorination of the aromatic ring", "delta_h_kcal_per_mol": -22.1}
{"reaction": "NCc1cc([N+](=O)[O-])on1 + O[N+](=O)[O-] → NCc1noc([N+](=O)[O-])c1[N+](=O)[O-] + O", "type": "nitration of the aromatic ring with nitric acid", "delta_h_kcal_per_mol": -16.1}
{"reaction": "NCc1cc([N+](=O)[O-])on1 + ClCl → NC(Cl)c1cc([N+](=O)[O-])on1 + Cl", "type": "chlorination of a saturated carbon", "delta_h_kcal_per_mol": -30.7}
{"reaction": "NCc1ccno1 + ClCl → NCc1cc(Cl)no1 + Cl", "type": "chlorination of the aromatic ring", "delta_h_kcal_per_mol": -26.4}
{"reaction": "NCc1ccno1 + O[N+](=O)[O-] → NCc1cc([N+](=O)[O-])no1 + O", "type": "nitration of the aromatic ring with nitric acid", "delta_h_kcal_per_mol": -21.8}
{"reaction": "NCc1ccno1 + ClCl → NC(Cl)c1ccno1 + Cl", "type": "chlorination of a saturated carbon", "delta_h_kcal_per_mol": -31.4}
{"reaction": "NCc1ccno1 + C → CN + Cc1ccno1", "type": "exchange of groups with methane", "delta_h_kcal_per_mol": 3.2}